## Computed acidities (gas phase, 298.15 K, machine-learned potential, ±0.4 kcal/mol)

### S=C(S)CCl

ion formed: atom | deprotonation enthalpy (kcal/mol)
S=C([S-])CCl: S | 322.6

### CC(C(=O)O)N(C)C

CC(C(=O)[O-])N(C)C: O | 343.9
C[C-](C(=O)O)N(C)C: C | 368.8

### FCC1CCN1

FCC1CC[N-]1: N | 387.1

### NCc1cc(F)on1

[NH-]Cc1cc(F)on1: N | 383.3